Bonds broken and formed, calculated (gas phase, 298.15 K, bond dissociation enthalpies in kJ/mol, machine-learned potential, ±1.7 kJ/mol)

CC#[N+][O-] + C (methane) -> CC (ethane) + C#[N+][O-]: ΔH 31 kJ/mol
  broken: C-C in CC#[N+][O-] 408, C-H in C (methane) 438
  formed: C-C in CC (ethane) 377, C-H in C#[N+][O-] 438